# Bond dissociation enthalpy by substituent (computed, gas phase, 298.15 K, machine-learned potential, ±0.5 kcal/mol)

| substituent | molecule | product | bond dissociation enthalpy (kcal/mol) |
| --- | --- | --- | --- |
| tert-butyl | CC(C)(C)CC(CN)c1ccc([N+](=O)[O-])cc1 | CC(C)(C)C[C](CN)c1ccc([N+](=O)[O-])cc1 + [H] | 86.8 |
| H | CC(CN)c1ccc([N+](=O)[O-])cc1 | C[C](CN)c1ccc([N+](=O)[O-])cc1 + [H] | 87.4 |
| aminomethyl | NCCC(CN)c1ccc([N+](=O)[O-])cc1 | NCC[C](CN)c1ccc([N+](=O)[O-])cc1 + [H] | 87.8 |
| amino | NCC(CN)c1ccc([N+](=O)[O-])cc1 | NC[C](CN)c1ccc([N+](=O)[O-])cc1 + [H] | 88.0 |
| ethynyl | C#CCC(CN)c1ccc([N+](=O)[O-])cc1 | C#CC[C](CN)c1ccc([N+](=O)[O-])cc1 + [H] | 88.3 |
| formyl | NCC(CC=O)c1ccc([N+](=O)[O-])cc1 | NC[C](CC=O)c1ccc([N+](=O)[O-])cc1 + [H] | 88.8 |
| cyano | N#CCC(CN)c1ccc([N+](=O)[O-])cc1 | N#CC[C](CN)c1ccc([N+](=O)[O-])cc1 + [H] | 89.2 |

| substituent | molecule | product | bond dissociation enthalpy (kcal/mol) |
| --- | --- | --- | --- |
| methoxy | C=CCc1ccc(OC)cc1 | C=CCc1[c]cc(OC)cc1 + [H] | 112.5 |
| amino | C=CCc1ccc(N)cc1 | C=CCc1[c]cc(N)cc1 + [H] | 112.5 |
| methyl | C=CCc1ccc(C)cc1 | C=CCc1[c]cc(C)cc1 + [H] | 112.5 |
| phenoxy | C=CCc1ccc(Oc2ccccc2)cc1 | C=CCc1[c]cc(Oc2ccccc2)cc1 + [H] | 112.6 |
| propargyl | C#CCc1ccc(CC=C)cc1 | C#CCc1c[c]c(CC=C)cc1 + [H] | 112.7 |
| chloromethyl | C=CCc1ccc(CCl)cc1 | C=CCc1[c]cc(CCl)cc1 + [H] | 112.9 |
| chloro | C=CCc1ccc(Cl)cc1 | C=CCc1[c]cc(Cl)cc1 + [H] | 112.9 |
| trifluoromethyl | C=CCc1ccc(C(F)(F)F)cc1 | C=CCc1[c]cc(C(F)(F)F)cc1 + [H] | 113.4 |

| substituent | molecule | product | bond dissociation enthalpy (kcal/mol) |
| --- | --- | --- | --- |
| dimethylamino | CN(C)c1cccc(S(C)(=O)=O)c1 | CN(C)c1[c]ccc(S(C)(=O)=O)c1 + [H] | 111.5 |
| carbamoyl | CS(=O)(=O)c1cccc(C(N)=O)c1 | CS(=O)(=O)c1cc[c]c(C(N)=O)c1 + [H] | 112.3 |
| vinyl | C=Cc1cccc(S(C)(=O)=O)c1 | C=Cc1[c]ccc(S(C)(=O)=O)c1 + [H] | 112.6 |
| cyclopropyl | CS(=O)(=O)c1cccc(C2CC2)c1 | CS(=O)(=O)c1cc[c]c(C2CC2)c1 + [H] | 112.6 |
| phenyl | CS(=O)(=O)c1cccc(-c2ccccc2)c1 | CS(=O)(=O)c1cc[c]c(-c2ccccc2)c1 + [H] | 112.8 |
| ethyl | CCc1cccc(S(C)(=O)=O)c1 | CCc1[c]ccc(S(C)(=O)=O)c1 + [H] | 112.8 |
| acetyl | CC(=O)c1cccc(S(C)(=O)=O)c1 | CC(=O)c1[c]ccc(S(C)(=O)=O)c1 + [H] | 112.9 |
| aminomethyl | CS(=O)(=O)c1cccc(CN)c1 | CS(=O)(=O)c1cc[c]c(CN)c1 + [H] | 112.9 |
| hydroxymethyl | CS(=O)(=O)c1cccc(CO)c1 | CS(=O)(=O)c1cc[c]c(CO)c1 + [H] | 113.0 |
| H | CS(=O)(=O)c1ccccc1 | CS(=O)(=O)c1cc[c]cc1 + [H] | 113.0 |
| amino | CS(=O)(=O)c1cccc(N)c1 | CS(=O)(=O)c1cc[c]c(N)c1 + [H] | 113.5 |
| methoxy | COc1cccc(S(C)(=O)=O)c1 | COc1[c]ccc(S(C)(=O)=O)c1 + [H] | 113.5 |
| hydroxy | CS(=O)(=O)c1cccc(O)c1 | CS(=O)(=O)c1cc[c]c(O)c1 + [H] | 114.0 |
| formyl | CS(=O)(=O)c1cccc(C=O)c1 | CS(=O)(=O)c1cc[c]c(C=O)c1 + [H] | 114.2 |
| ethynyl | C#Cc1cccc(S(C)(=O)=O)c1 | C#Cc1[c]ccc(S(C)(=O)=O)c1 + [H] | 114.3 |
| methoxycarbonyl | COC(=O)c1cccc(S(C)(=O)=O)c1 | COC(=O)c1[c]ccc(S(C)(=O)=O)c1 + [H] | 114.4 |
| chloro | CS(=O)(=O)c1cccc(Cl)c1 | CS(=O)(=O)c1cc[c]c(Cl)c1 + [H] | 114.8 |
| cyano | CS(=O)(=O)c1cccc(C#N)c1 | CS(=O)(=O)c1cc[c]c(C#N)c1 + [H] | 114.9 |
| fluoro | CS(=O)(=O)c1cccc(F)c1 | CS(=O)(=O)c1cc[c]c(F)c1 + [H] | 115.6 |
| nitro | CS(=O)(=O)c1cccc([N+](=O)[O-])c1 | CS(=O)(=O)c1cc[c]c([N+](=O)[O-])c1 + [H] | 116.0 |